**Conformers (computed, gas phase, atoms numbered as in the SMILES, hydrogens last, ±0.1 kcal/mol)**

**NC[C@H]1CCC(=O)[C@H](CN)C1**

{"conformer": "1", "shape": "H12-N1-C2-C3 63°; N1-C2-C3-C4 174°; C6-C8-C9-N10 -65°; C8-C9-N10-H24 75°", "delta_e_kcal_per_mol": 0.00}
{"conformer": "2", "shape": "H12-N1-C2-C3 -172°; N1-C2-C3-C4 173°; C6-C8-C9-N10 -64°; C8-C9-N10-H24 76°", "delta_e_kcal_per_mol": 0.20}
{"conformer": "3", "shape": "H12-N1-C2-C3 -172°; N1-C2-C3-C4 64°; C6-C8-C9-N10 62°; C8-C9-N10-H24 -57°", "delta_e_kcal_per_mol": 0.58}
{"conformer": "4", "shape": "H12-N1-C2-C3 -71°; N1-C2-C3-C4 175°; C6-C8-C9-N10 63°; C8-C9-N10-H24 -56°", "delta_e_kcal_per_mol": 0.61}
{"conformer": "5", "shape": "H12-N1-C2-C3 71°; N1-C2-C3-C4 63°; C6-C8-C9-N10 174°; C8-C9-N10-H24 -68°", "delta_e_kcal_per_mol": 0.98}

**NC[C@H]1CCC(=O)[C@@H](Cl)C1**

{"conformer": "1", "shape": "H11-N1-C2-C3 71°; N1-C2-C3-C4 63°", "delta_e_kcal_per_mol": 0.00}
{"conformer": "2", "shape": "H11-N1-C2-C3 171°; N1-C2-C3-C4 174°", "delta_e_kcal_per_mol": 0.08}
{"conformer": "3", "shape": "H11-N1-C2-C3 63°; N1-C2-C3-C4 175°", "delta_e_kcal_per_mol": 0.48}
{"conformer": "4", "shape": "H11-N1-C2-C3 -63°; N1-C2-C3-C4 62°", "delta_e_kcal_per_mol": 0.54}
{"conformer": "5", "shape": "H11-N1-C2-C3 -61°; N1-C2-C3-C4 -63°", "delta_e_kcal_per_mol": 0.95}

**NC[C@H]1CCC(=O)[C@@H](F)C1**

{"conformer": "1", "shape": "H11-N1-C2-C3 -171°; N1-C2-C3-C4 63°", "delta_e_kcal_per_mol": 0.00}
{"conformer": "2", "shape": "H11-N1-C2-C3 164°; N1-C2-C3-C4 -63°", "delta_e_kcal_per_mol": 0.46}
{"conformer": "3", "shape": "H11-N1-C2-C3 59°; N1-C2-C3-C4 -63°", "delta_e_kcal_per_mol": 0.90}
{"conformer": "4", "shape": "H11-N1-C2-C3 71°; N1-C2-C3-C4 63°", "delta_e_kcal_per_mol": 0.96}
{"conformer": "5", "shape": "H11-N1-C2-C3 -66°; N1-C2-C3-C4 65°", "delta_e_kcal_per_mol": 1.99}

**NC[C@H]1CCC(=O)[C@H](N)C1**

{"conformer": "1", "shape": "H11-N1-C2-C3 -68°; N1-C2-C3-C4 175°; C6-C8-N9-H21 51°", "delta_e_kcal_per_mol": 0.00}
{"conformer": "2", "shape": "H11-N1-C2-C3 55°; N1-C2-C3-C4 62°; C6-C8-N9-H21 -62°", "delta_e_kcal_per_mol": 0.21}
{"conformer": "3", "shape": "H11-N1-C2-C3 55°; N1-C2-C3-C4 63°; C6-C8-N9-H21 -173°", "delta_e_kcal_per_mol": 0.83}
{"conformer": "4", "shape": "H11-N1-C2-C3 -74°; N1-C2-C3-C4 62°; C6-C8-N9-H21 23°", "delta_e_kcal_per_mol": 0.84}
{"conformer": "5", "shape": "H11-N1-C2-C3 -167°; N1-C2-C3-C4 -61°; C6-C8-N9-H21 -173°", "delta_e_kcal_per_mol": 0.95}

**NC[C@H]1CCC(=O)[C@H](S)C1**

{"conformer": "1", "shape": "H11-N1-C2-C3 173°; N1-C2-C3-C4 177°; C6-C8-S9-H21 0°", "delta_e_kcal_per_mol": 0.00}
{"conformer": "2", "shape": "H11-N1-C2-C3 -64°; N1-C2-C3-C4 64°; C6-C8-S9-H21 -1°", "delta_e_kcal_per_mol": 0.62}
{"conformer": "3", "shape": "H11-N1-C2-C3 68°; N1-C2-C3-C4 60°; C6-C8-S9-H21 179°", "delta_e_kcal_per_mol": 0.84}
{"conformer": "4", "shape": "H11-N1-C2-C3 75°; N1-C2-C3-C4 176°; C6-C8-S9-H21 -178°", "delta_e_kcal_per_mol": 1.64}
{"conformer": "5", "shape": "H11-N1-C2-C3 -165°; N1-C2-C3-C4 -58°; C6-C8-S9-H21 55°", "delta_e_kcal_per_mol": 1.81}

**NCC1CCC(=O)CC1**

{"conformer": "1", "shape": "H10-N1-C2-C3 -70°; N1-C2-C3-C4 -63°", "delta_e_kcal_per_mol": 0.00}
{"conformer": "2", "shape": "H10-N1-C2-C3 62°; N1-C2-C3-C4 175°", "delta_e_kcal_per_mol": 0.34}
{"conformer": "3", "shape": "H10-N1-C2-C3 -166°; N1-C2-C3-C4 -61°", "delta_e_kcal_per_mol": 0.58}
{"conformer": "4", "shape": "H10-N1-C2-C3 60°; N1-C2-C3-C4 62°", "delta_e_kcal_per_mol": 0.86}
{"conformer": "5", "shape": "H10-N1-C2-C3 -73°; N1-C2-C3-C4 61°", "delta_e_kcal_per_mol": 1.74}